Conformers, calculated (isolated molecules, atoms numbered as in the SMILES, hydrogens last, from a machine-learned potential, ±0.4 kJ/mol)

C=CCOC(=O)c1cccc(NC(C)=O)c1:

conformer: shape | ΔE (kJ/mol)
- 1: C1-C2-C3-O4 117°; C2-C3-O4-C5 79°; C3-O4-C5-O6 0°; O4-C5-C7-C8 1°; C10-C11-N12-C13 -3° | 0.00
- 2: C1-C2-C3-O4 125°; C2-C3-O4-C5 177°; C3-O4-C5-O6 0°; O4-C5-C7-C8 0°; C10-C11-N12-C13 1° | 0.24
- 3: C1-C2-C3-O4 0°; C2-C3-O4-C5 -180°; C3-O4-C5-O6 0°; O4-C5-C7-C8 2°; C10-C11-N12-C13 -2° | 0.65
- 4: C1-C2-C3-O4 115°; C2-C3-O4-C5 -85°; C3-O4-C5-O6 -4°; O4-C5-C7-C8 -1°; C10-C11-N12-C13 -4° | 1.33
- 5: C1-C2-C3-O4 -2°; C2-C3-O4-C5 178°; C3-O4-C5-O6 -1°; O4-C5-C7-C8 178°; C10-C11-N12-C13 -3° | 2.74

CC(=O)N[C@@H]1CCCCC[C@@H]1OC(F)(F)F:

- 1: C1-C2-N4-C5 -176°; C2-N4-C5-C6 -161°; C10-C11-O12-C13 107°; C11-O12-C13-F14 -57° | 0.00
- 2: C1-C2-N4-C5 -179°; C2-N4-C5-C6 -161°; C10-C11-O12-C13 105°; C11-O12-C13-F14 63° | 0.25
- 3: C1-C2-N4-C5 176°; C2-N4-C5-C6 -79°; C10-C11-O12-C13 97°; C11-O12-C13-F14 -55° | 1.07
- 4: C1-C2-N4-C5 176°; C2-N4-C5-C6 -78°; C10-C11-O12-C13 104°; C11-O12-C13-F14 66° | 3.41
- 5: C1-C2-N4-C5 176°; C2-N4-C5-C6 -95°; C10-C11-O12-C13 115°; C11-O12-C13-F14 63° | 6.53